Bond lengths and angles (calculated, isolated molecules, atoms numbered as in the SMILES, hydrogens last)

C#CO/N=C/[C@@H]1C[C@H]2CCS[C@@](N)(C(C)=O)[C@@H]2CC[C@@H]1O:

bond: length (Å)
C1#C2: 1.202
C2-O3: 1.308
O3-N4: 1.442
N4=C5: 1.271
C5-C6: 1.499
C6-C7: 1.541
C7-C8: 1.534
C8-C9: 1.528
C9-C10: 1.519
C10-S11: 1.805
S11-C12: 1.834
C12-N13: 1.446
C12-C14: 1.546
C14-C15: 1.507
C14=O16: 1.210
C12-C17: 1.544
C17-C18: 1.540
C18-C19: 1.529
C19-C20: 1.519
C20-O21: 1.419
C20-C6: 1.540
C17-C8: 1.535

angle: value (degrees)
C1-C2-O3: 176.8
C2-O3-N4: 110.1
O3-N4-C5: 109.0
N4-C5-C6: 120.4
C5-C6-C7: 108.1
C5-C6-C20: 111.6
C7-C6-C20: 112.5
C6-C7-C8: 116.5
C7-C8-C9: 111.4
C7-C8-C17: 113.1
C9-C8-C17: 111.2
C8-C9-C10: 112.1
C9-C10-S11: 112.5
C10-S11-C12: 98.1

C#CO/N=C\[C@@H]1C[C@@H]2CCS[C@](N)(C(C)=O)[C@H]2CC[C@@H]1O:

bond: length (Å)
C1#C2: 1.202
C2-O3: 1.306
O3-N4: 1.456
N4=C5: 1.275
C5-C6: 1.499
C6-C7: 1.541
C7-C8: 1.533
C8-C9: 1.529
C9-C10: 1.516
C10-S11: 1.803
S11-C12: 1.857
C12-N13: 1.438
C12-C14: 1.539
C14-C15: 1.507
C14=O16: 1.210
C12-C17: 1.546
C17-C18: 1.538
C18-C19: 1.531
C19-C20: 1.525
C20-O21: 1.427
C20-C6: 1.524
C17-C8: 1.538

angle: value (degrees)
C1-C2-O3: 176.2
C2-O3-N4: 110.1
O3-N4-C5: 108.6
N4-C5-C6: 126.4
C5-C6-C7: 111.2
C5-C6-C20: 110.6
C7-C6-C20: 113.5
C6-C7-C8: 113.3
C7-C8-C9: 108.5
C7-C8-C17: 113.6
C9-C8-C17: 111.9
C8-C9-C10: 113.3
C9-C10-S11: 112.3
C10-S11-C12: 97.8

C#CCC(=O)c1ncc(CC)c(Cl)c1OC(=O)c1ncc[nH]1:

bond: length (Å)
C1#C2: 1.205
C2-C3: 1.460
C3-C4: 1.522
C4=O5: 1.209
C4-C6: 1.500
C6:N7: 1.336
N7:C8: 1.328
C8:C9: 1.396
C9-C10: 1.499
C10-C11: 1.529
C9:C12: 1.392
C12-Cl13: 1.718
C12:C14: 1.390
C14-O15: 1.373
O15-C16: 1.354
C16=O17: 1.203
C16-C18: 1.462
C18:N19: 1.316
N19:C20: 1.367
C20:C21: 1.375
C21:N22: 1.363
C14:C6: 1.393
N22:C18: 1.358

angle: value (degrees)
C1-C2-C3: 178.1
C2-C3-C4: 110.9
C3-C4-O5: 121.6
C3-C4-C6: 116.3
O5-C4-C6: 122.2
C4-C6-N7: 116.0
C4-C6-C14: 122.1
N7-C6-C14: 121.9
C6-N7-C8: 118.3
N7-C8-C9: 124.9
C8-C9-C10: 120.9
C8-C9-C12: 116.2
C10-C9-C12: 123.0
C9-C10-C11: 111.9